Conformers of Br[C@H]1C[C@@H]2CCC[C@H]2[C@H]1OCc1ccc2ccccc2c1, calculated (isolated molecules, atoms numbered as in the SMILES, hydrogens last, ±0.004 eV)

conformer: shape, relative energy (eV)
1: C8-C9-O10-C11 -144°; C9-O10-C11-C12 69°; O10-C11-C12-C13 58°, 0.000
2: C8-C9-O10-C11 -144°; C9-O10-C11-C12 65°; O10-C11-C12-C13 -126°, 0.033
3: C8-C9-O10-C11 -98°; C9-O10-C11-C12 -74°; O10-C11-C12-C13 -56°, 0.036
4: C8-C9-O10-C11 -104°; C9-O10-C11-C12 -171°; O10-C11-C12-C13 -168°, 0.063